Reaction thermochemistry, calculated (isolated molecules, 298.15 K, ±2 to 5 kJ/mol)

{"reaction": "NC1CC(c2ccccc2[N+](=O)[O-])OC1=O + O → NC1CC(c2ccccc2)OC1=O + O[N+](=O)[O-]", "type": "reverse of the nitration of the aromatic ring with nitric acid", "heat_of_reaction_kj_per_mol": 115.9}
{"reaction": "NC1CC(Cl)(c2ccccc2)OC1=O + Cl → NC1CC(c2ccccc2)OC1=O + ClCl", "type": "reverse of the chlorination of a saturated carbon", "heat_of_reaction_kj_per_mol": 130.3}
{"reaction": "NC1CC(c2cccc(Cl)c2)OC1=O + Cl → NC1CC(c2ccccc2)OC1=O + ClCl", "type": "reverse of the chlorination of the aromatic ring", "heat_of_reaction_kj_per_mol": 121.8}
{"reaction": "NC1CC(c2ccccc2Cl)OC1=O + Cl → NC1CC(c2ccccc2)OC1=O + ClCl", "type": "reverse of the chlorination of the aromatic ring", "heat_of_reaction_kj_per_mol": 124.0}
{"reaction": "C#CCC1(Cl)CNC1=O + Cl → C#CCC1CNC1=O + ClCl", "type": "reverse of the chlorination of a saturated carbon", "heat_of_reaction_kj_per_mol": 118.7}
{"reaction": "C#C + CCC1CNC1=O → C#CCC1CNC1=O + C", "type": "reverse of the exchange of groups with methane", "heat_of_reaction_kj_per_mol": -27.9}
{"reaction": "C#CC(Cl)C1CNC1=O + Cl → C#CCC1CNC1=O + ClCl", "type": "reverse of the chlorination of a saturated carbon", "heat_of_reaction_kj_per_mol": 109.9}
{"reaction": "C=CCC1CNC1=O → C#CCC1CNC1=O + [H][H]", "type": "reverse of the hydrogenation of the C#C bond to C=C", "heat_of_reaction_kj_per_mol": 169.8}
{"reaction": "CC(=O)O + NCS → CC(=O)NCS + O", "type": "reverse of the hydrolysis of the C(=O)-N bond", "heat_of_reaction_kj_per_mol": -20.3}
{"reaction": "CC(=O)NC(S)Cl + Cl → CC(=O)NCS + ClCl", "type": "reverse of the chlorination of a saturated carbon", "heat_of_reaction_kj_per_mol": 110.5}
{"reaction": "O=C(CCl)NCS + Cl → CC(=O)NCS + ClCl", "type": "reverse of the chlorination of a saturated carbon", "heat_of_reaction_kj_per_mol": 111.1}
{"reaction": "CC + O=CNCS → CC(=O)NCS + C", "type": "reverse of the exchange of groups with methane", "heat_of_reaction_kj_per_mol": -38.6}
{"reaction": "CC(Br)N1Cc2cnc3occc3c2CC1OC(F)(F)F → C=CN1Cc2cnc3occc3c2CC1OC(F)(F)F + Br", "type": "reverse of the addition of hydrogen bromide to the C=C bond", "heat_of_reaction_kj_per_mol": 71.0}
{"reaction": "C=CN1Cc2cnc3oc([N+](=O)[O-])cc3c2CC1OC(F)(F)F + O → C=CN1Cc2cnc3occc3c2CC1OC(F)(F)F + O[N+](=O)[O-]", "type": "reverse of the nitration of the aromatic ring with nitric acid", "heat_of_reaction_kj_per_mol": 98.7}
{"reaction": "FC(F)(F)OC1Cc2c(cnc3occc23)CN1C1CC=CCC1 → C=CN1Cc2cnc3occc3c2CC1OC(F)(F)F + C=CC=C", "type": "reverse of the Diels-Alder reaction with 1,3-butadiene", "heat_of_reaction_kj_per_mol": 146.3}
{"reaction": "C=CN1Cc2c(Cl)nc3occc3c2CC1OC(F)(F)F + Cl → C=CN1Cc2cnc3occc3c2CC1OC(F)(F)F + ClCl", "type": "reverse of the chlorination of the aromatic ring", "heat_of_reaction_kj_per_mol": 129.6}
{"reaction": "CC(N)C(=O)NCC(N)=O → CC(N)C(=O)NCC#N + O", "type": "reverse of the addition of water to the C≡N bond", "heat_of_reaction_kj_per_mol": 95.6}
{"reaction": "CC(N)C(=O)O + N#CCN → CC(N)C(=O)NCC#N + O", "type": "reverse of the hydrolysis of the C(=O)-N bond", "heat_of_reaction_kj_per_mol": -25.2}
{"reaction": "CC(N)C(=O)NC(Cl)C#N + Cl → CC(N)C(=O)NCC#N + ClCl", "type": "reverse of the chlorination of a saturated carbon", "heat_of_reaction_kj_per_mol": 107.0}
{"reaction": "CC(N)(Cl)C(=O)NCC#N + Cl → CC(N)C(=O)NCC#N + ClCl", "type": "reverse of the chlorination of a saturated carbon", "heat_of_reaction_kj_per_mol": 127.7}
{"reaction": "COC1(N)CC(C(=O)C[N+](=O)[O-])(C(C)C)O1 + Br → COC1(Br)CC(C(=O)C[N+](=O)[O-])(C(C)C)O1 + N", "type": "reverse of the exchange of bromine for amino", "heat_of_reaction_kj_per_mol": 9.0}
{"reaction": "COC1(Br)CC(C(C)C)(C(O)(C#N)C[N+](=O)[O-])O1 → COC1(Br)CC(C(=O)C[N+](=O)[O-])(C(C)C)O1 + C#N", "type": "reverse of the addition of hydrogen cyanide to the carbonyl group", "heat_of_reaction_kj_per_mol": 37.2}
{"reaction": "COC1(Br)CC(C(=O)CN)(C(C)C)O1 + 2 O → COC1(Br)CC(C(=O)C[N+](=O)[O-])(C(C)C)O1 + 3 [H][H]", "type": "reverse of the reduction of the nitro group with hydrogen", "heat_of_reaction_kj_per_mol": 449.4}
{"reaction": "COC1(Br)CC(C(C)C)(C(O)C[N+](=O)[O-])O1 → COC1(Br)CC(C(=O)C[N+](=O)[O-])(C(C)C)O1 + [H][H]", "type": "reverse of the hydrogenation of the C=O bond", "heat_of_reaction_kj_per_mol": 75.8}
{"reaction": "CC(=O)Nc1nc(N)sc1[N+](=O)[O-] + O → CC(=O)Nc1csc(N)n1 + O[N+](=O)[O-]", "type": "reverse of the nitration of the aromatic ring with nitric acid", "heat_of_reaction_kj_per_mol": 110.4}
{"reaction": "CC + Nc1nc(NC=O)cs1 → CC(=O)Nc1csc(N)n1 + C", "type": "reverse of the exchange of groups with methane", "heat_of_reaction_kj_per_mol": -37.1}
{"reaction": "CC(=O)O + Nc1csc(N)n1 → CC(=O)Nc1csc(N)n1 + O", "type": "reverse of the hydrolysis of the C(=O)-N bond", "heat_of_reaction_kj_per_mol": -17.1}
{"reaction": "Nc1nc(NC(=O)CCl)cs1 + Cl → CC(=O)Nc1csc(N)n1 + ClCl", "type": "reverse of the chlorination of a saturated carbon", "heat_of_reaction_kj_per_mol": 111.1}
{"reaction": "O=C(CCl)Nc1ccc(Cl)cc1 + Cl → O=C(CCl)Nc1ccccc1 + ClCl", "type": "reverse of the chlorination of the aromatic ring", "heat_of_reaction_kj_per_mol": 121.3}
{"reaction": "O=C(CCl)Nc1cccc([N+](=O)[O-])c1 + O → O=C(CCl)Nc1ccccc1 + O[N+](=O)[O-]", "type": "reverse of the nitration of the aromatic ring with nitric acid", "heat_of_reaction_kj_per_mol": 125.7}
{"reaction": "O=C(Nc1ccccc1)C(Cl)Cl + Cl → O=C(CCl)Nc1ccccc1 + ClCl", "type": "reverse of the chlorination of a saturated carbon", "heat_of_reaction_kj_per_mol": 97.2}
{"reaction": "CCCl + O=CNc1ccccc1 → O=C(CCl)Nc1ccccc1 + C", "type": "reverse of the exchange of groups with methane", "heat_of_reaction_kj_per_mol": -28.8}
{"reaction": "CC(Cl)CCC(N)=O + Cl → CCCCC(N)=O + ClCl", "type": "reverse of the chlorination of a saturated carbon", "heat_of_reaction_kj_per_mol": 139.6}
{"reaction": "CCCCC(=O)O + N → CCCCC(N)=O + O", "type": "reverse of the hydrolysis of the C(=O)-N bond", "heat_of_reaction_kj_per_mol": -1.6}
{"reaction": "CCC(Cl)CC(N)=O + Cl → CCCCC(N)=O + ClCl", "type": "reverse of the chlorination of a saturated carbon", "heat_of_reaction_kj_per_mol": 132.1}
{"reaction": "CC + CCCC(N)=O → CCCCC(N)=O + C", "type": "reverse of the exchange of groups with methane", "heat_of_reaction_kj_per_mol": -11.5}
{"reaction": "C#Cc1oc([N+](=O)[O-])cc1[N+](=O)[O-] + O → C#Cc1ccc([N+](=O)[O-])o1 + O[N+](=O)[O-]", "type": "reverse of the nitration of the aromatic ring with nitric acid", "heat_of_reaction_kj_per_mol": 91.1}
{"reaction": "C#C + Cc1ccc([N+](=O)[O-])o1 → C#Cc1ccc([N+](=O)[O-])o1 + C", "type": "reverse of the exchange of groups with methane", "heat_of_reaction_kj_per_mol": -13.1}
{"reaction": "C#Cc1cc([N+](=O)[O-])c([N+](=O)[O-])o1 + O → C#Cc1ccc([N+](=O)[O-])o1 + O[N+](=O)[O-]", "type": "reverse of the nitration of the aromatic ring with nitric acid", "heat_of_reaction_kj_per_mol": 66.2}
{"reaction": "C#Cc1oc([N+](=O)[O-])cc1Cl + Cl → C#Cc1ccc([N+](=O)[O-])o1 + ClCl", "type": "reverse of the chlorination of the aromatic ring", "heat_of_reaction_kj_per_mol": 103.8}
{"reaction": "NNc1cc(S)ccc1[N+](=O)[O-] + O → NNc1cccc(S)c1 + O[N+](=O)[O-]", "type": "reverse of the nitration of the aromatic ring with nitric acid", "heat_of_reaction_kj_per_mol": 134.7}
{"reaction": "NNc1ccc(Cl)c(S)c1 + Cl → NNc1cccc(S)c1 + ClCl", "type": "reverse of the chlorination of the aromatic ring", "heat_of_reaction_kj_per_mol": 121.8}
{"reaction": "NNc1cccc(S)c1[N+](=O)[O-] + O → NNc1cccc(S)c1 + O[N+](=O)[O-]", "type": "reverse of the nitration of the aromatic ring with nitric acid", "heat_of_reaction_kj_per_mol": 114.5}
{"reaction": "NNc1cc(S)cc(Cl)c1 + Cl → NNc1cccc(S)c1 + ClCl", "type": "reverse of the chlorination of the aromatic ring", "heat_of_reaction_kj_per_mol": 122.2}
{"reaction": "NNC1CCC(C=Nc2ccccc2)Cc2ncc(Cl)cc2S1 + Cl → NNC1CCC(C=Nc2ccccc2)Cc2ncccc2S1 + ClCl", "type": "reverse of the chlorination of the aromatic ring", "heat_of_reaction_kj_per_mol": 95.1}
{"reaction": "NNC1CCC(C=Nc2ccccc2)Cc2nccc(Cl)c2S1 + Cl → NNC1CCC(C=Nc2ccccc2)Cc2ncccc2S1 + ClCl", "type": "reverse of the chlorination of the aromatic ring", "heat_of_reaction_kj_per_mol": 116.3}
{"reaction": "NNC1CCC(CNc2ccccc2)Cc2ncccc2S1 → NNC1CCC(C=Nc2ccccc2)Cc2ncccc2S1 + [H][H]", "type": "reverse of the hydrogenation of the C=N bond", "heat_of_reaction_kj_per_mol": 70.6}
{"reaction": "NNC1CCC(C=Nc2ccccc2)Cc2nc([N+](=O)[O-])ccc2S1 + O → NNC1CCC(C=Nc2ccccc2)Cc2ncccc2S1 + O[N+](=O)[O-]", "type": "reverse of the nitration of the aromatic ring with nitric acid", "heat_of_reaction_kj_per_mol": 98.7}